## Conformers (calculated, gas phase, atoms numbered as in the SMILES, hydrogens last, ±0.1 kcal/mol)

### CC(C)(C)c1ccc(Oc2ccnc([C@@H](F)NCCO)c2)cc1

| conformer | shape | relative energy (kcal/mol) |
| --- | --- | --- |
| 1 | C1-C2-C5-C6 179°; C7-C8-O9-C10 -102°; C8-O9-C10-C11 5°; N13-C14-C15-F16 171°; C14-C15-N17-C18 123°; hydrogen bond O20-H···N13 1.91 Å | 0.00 |
| 2 | C1-C2-C5-C6 120°; C7-C8-O9-C10 105°; C8-O9-C10-C11 171°; N13-C14-C15-F16 139°; C14-C15-N17-C18 172° | 1.61 |
| 3 | C1-C2-C5-C6 61°; C7-C8-O9-C10 108°; C8-O9-C10-C11 -10°; N13-C14-C15-F16 -160°; C14-C15-N17-C18 156°; hydrogen bond N17-H···N13 2.18 Å; hydrogen bond O20-H···N17 2.28 Å | 2.29 |
| 4 | C1-C2-C5-C6 -61°; C7-C8-O9-C10 73°; C8-O9-C10-C11 -173°; N13-C14-C15-F16 174°; C14-C15-N17-C18 -45°; hydrogen bond O20-H···N13 2.08 Å | 2.82 |
| 5 | C1-C2-C5-C6 -118°; C7-C8-O9-C10 -70°; C8-O9-C10-C11 -11°; N13-C14-C15-F16 -25°; C14-C15-N17-C18 -54° | 3.90 |

### CC(C)(C)c1ccc(S(=O)(=O)c2ccccc2)nc1O

| conformer | shape | relative energy (kcal/mol) |
| --- | --- | --- |
| 1 | C1-C2-C5-C6 0°; C7-C8-S9-O10 -4°; C8-S9-C12-C13 86°; N18-C19-O20-H37 1° | 0.00 |
| 2 | C1-C2-C5-C6 -1°; C7-C8-S9-O10 -8°; C8-S9-C12-C13 89°; N18-C19-O20-H37 1° | 0.01 |

### CC(C)(C)c1ccc(S(C)(=O)=O)cc1[C@@H](OC=O)c1ncncn1

| conformer | shape | relative energy (kcal/mol) |
| --- | --- | --- |
| 1 | C1-C2-C5-C6 120°; C7-C8-S9-C10 -96°; C13-C14-C15-O16 -67°; C14-C15-O16-C17 -172°; C15-O16-C17-O18 2° | 0.00 |
| 2 | C1-C2-C5-C6 -32°; C7-C8-S9-C10 87°; C13-C14-C15-O16 -105°; C14-C15-O16-C17 -169°; C15-O16-C17-O18 3° | 4.09 |
| 3 | C1-C2-C5-C6 24°; C7-C8-S9-C10 -90°; C13-C14-C15-O16 130°; C14-C15-O16-C17 -145°; C15-O16-C17-O18 3° | 5.05 |
| 4 | C1-C2-C5-C6 114°; C7-C8-S9-C10 104°; C13-C14-C15-O16 -54°; C14-C15-O16-C17 94°; C15-O16-C17-O18 -3° | 5.39 |

### CC(C)(C)c1ccc(S)cc1C(C)(C)C

| conformer | shape | relative energy (kcal/mol) |
| --- | --- | --- |
| 1 | C1-C2-C5-C6 100°; C7-C8-S9-H27 0°; C10-C11-C12-C13 -18° | 0.00 |
| 2 | C1-C2-C5-C6 -19°; C7-C8-S9-H27 -178°; C10-C11-C12-C13 -135° | 0.11 |

### CC(C)(C)c1ccc([Si](C)(C)CS)c2nsnc12

| conformer | shape | relative energy (kcal/mol) |
| --- | --- | --- |
| 1 | C1-C2-C5-C6 1°; C7-C8-Si9-C10 3°; C8-Si9-C12-S13 -56°; Si9-C12-S13-H38 45° | 0.00 |
| 2 | C1-C2-C5-C6 0°; C7-C8-Si9-C10 120°; C8-Si9-C12-S13 -178°; Si9-C12-S13-H38 58° | 0.74 |
| 3 | C1-C2-C5-C6 0°; C7-C8-Si9-C10 1°; C8-Si9-C12-S13 -53°; Si9-C12-S13-H38 -177° | 0.78 |
| 4 | C1-C2-C5-C6 120°; C7-C8-Si9-C10 4°; C8-Si9-C12-S13 -177°; Si9-C12-S13-H38 -176° | 1.11 |
| 5 | C1-C2-C5-C6 -119°; C7-C8-Si9-C10 -117°; C8-Si9-C12-S13 68°; Si9-C12-S13-H38 38° | 1.40 |

### CC(C)(C)c1ccc2[nH]nnc2c1

| conformer | shape | relative energy (kcal/mol) |
| --- | --- | --- |
| 1 | C1-C2-C5-C6 -180° | 0.00 |
| 2 | C1-C2-C5-C6 120° | 0.78 |